# Reaction energies, computed (gas phase, 298.15 K, ±1.5 to 3 kJ/mol)

{"reaction": "OC(Cl)C1CC1 + ClCl → OC(Cl)C1(Cl)CC1 + Cl", "type": "chlorination of a saturated carbon", "delta_h_kj_per_mol": -121}
{"reaction": "OC(Cl)C1CC1 → OC=C1CC1 + Cl", "type": "loss of hydrogen chloride", "delta_h_kj_per_mol": 107}
{"reaction": "OC(Cl)C1CC1 + [H][H] → CC(C)C(O)Cl", "type": "opening of the three-membered ring with hydrogen", "delta_h_kj_per_mol": -161}
{"reaction": "OC(Cl)C1CC1 + O → OC(O)C1CC1 + Cl", "type": "exchange of chlorine for hydroxyl", "delta_h_kj_per_mol": -2}
{"reaction": "OC(Cl)C1CCC1 + ClCl → OC(Cl)(Cl)C1CCC1 + Cl", "type": "chlorination of a saturated carbon", "delta_h_kj_per_mol": -127}
{"reaction": "OC(Cl)C1CCC1 + ClCl → OC(Cl)C1CC(Cl)C1 + Cl", "type": "chlorination of a saturated carbon", "delta_h_kj_per_mol": -132}
{"reaction": "OC(Cl)C1CCC1 + [H][H] → CCC(C)C(O)Cl", "type": "opening of the four-membered ring with hydrogen", "delta_h_kj_per_mol": -145}
{"reaction": "OC(Cl)C1CCC1 → O=C(Cl)C1CCC1 + [H][H]", "type": "loss of hydrogen from the alcohol", "delta_h_kj_per_mol": 45}
{"reaction": "OC(Cl)C1CO1 → OC=C1CO1 + Cl", "type": "loss of hydrogen chloride", "delta_h_kj_per_mol": 114}
{"reaction": "OC(Cl)C1CO1 + O → OC(O)C1CO1 + Cl", "type": "exchange of chlorine for hydroxyl", "delta_h_kj_per_mol": -2}
{"reaction": "OC(Cl)C1CO1 + O → OCC(O)C(O)Cl", "type": "opening of the epoxide with water", "delta_h_kj_per_mol": -97}
{"reaction": "OC(Cl)C1CO1 → O=C(Cl)C1CO1 + [H][H]", "type": "loss of hydrogen from the alcohol", "delta_h_kj_per_mol": 64}
{"reaction": "OC(Cl)OC(F)(F)F + O → OC(O)OC(F)(F)F + Cl", "type": "exchange of chlorine for hydroxyl", "delta_h_kj_per_mol": -25}
{"reaction": "OC(Cl)OC(F)(F)F → O=C(Cl)OC(F)(F)F + [H][H]", "type": "loss of hydrogen from the alcohol", "delta_h_kj_per_mol": 46}
{"reaction": "OC(Cl)OC(F)(F)F + ClCl → OC(Cl)(Cl)OC(F)(F)F + Cl", "type": "chlorination of a saturated carbon", "delta_h_kj_per_mol": -89}
{"reaction": "OC(Cl)Oc1ccccc1 + ClCl → OC(Cl)(Cl)Oc1ccccc1 + Cl", "type": "chlorination of a saturated carbon", "delta_h_kj_per_mol": -103}
{"reaction": "OC(Cl)Oc1ccccc1 + ClCl → OC(Cl)Oc1ccccc1Cl + Cl", "type": "chlorination of the aromatic ring", "delta_h_kj_per_mol": -115}
{"reaction": "OC(Cl)Oc1ccccc1 + O[N+](=O)[O-] → O=[N+]([O-])c1ccccc1OC(O)Cl + O", "type": "nitration of the aromatic ring with nitric acid", "delta_h_kj_per_mol": -106}
{"reaction": "OC(Cl)Oc1ccccc1 + O[N+](=O)[O-] → O=[N+]([O-])c1ccc(OC(O)Cl)cc1 + O", "type": "nitration of the aromatic ring with nitric acid", "delta_h_kj_per_mol": -127}
{"reaction": "OC(Cl)c1ccc(Cl)cc1 → O=C(Cl)c1ccc(Cl)cc1 + [H][H]", "type": "loss of hydrogen from the alcohol", "delta_h_kj_per_mol": 36}
{"reaction": "OC(Cl)c1ccc(Cl)cc1 + ClCl → OC(Cl)c1ccc(Cl)c(Cl)c1 + Cl", "type": "chlorination of the aromatic ring", "delta_h_kj_per_mol": -113}
{"reaction": "OC(Cl)c1ccc(Cl)cc1 + C → Cc1ccc(Cl)cc1 + OCCl", "type": "exchange of groups with methane", "delta_h_kj_per_mol": 21}
{"reaction": "OC(Cl)c1ccc(Cl)cc1 + O[N+](=O)[O-] → O=[N+]([O-])c1cc(C(O)Cl)ccc1Cl + O", "type": "nitration of the aromatic ring with nitric acid", "delta_h_kj_per_mol": -95}
{"reaction": "OC(Cl)c1cccs1 + O[N+](=O)[O-] → O=[N+]([O-])c1csc(C(O)Cl)c1 + O", "type": "nitration of the aromatic ring with nitric acid", "delta_h_kj_per_mol": -114}
{"reaction": "OC(Cl)c1cccs1 → O=C(Cl)c1cccs1 + [H][H]", "type": "loss of hydrogen from the alcohol", "delta_h_kj_per_mol": 31}
{"reaction": "OC(Cl)c1cccs1 + ClCl → OC(Cl)c1cc(Cl)cs1 + Cl", "type": "chlorination of the aromatic ring", "delta_h_kj_per_mol": -111}
{"reaction": "OC(Cl)c1cccs1 + C → Cc1cccs1 + OCCl", "type": "exchange of groups with methane", "delta_h_kj_per_mol": 18}
{"reaction": "OC([SiH3])Cl → O=C([SiH3])Cl + [H][H]", "type": "loss of hydrogen from the alcohol", "delta_h_kj_per_mol": 44}
{"reaction": "OC([SiH3])Cl + O → OC(O)[SiH3] + Cl", "type": "exchange of chlorine for hydroxyl", "delta_h_kj_per_mol": 11}
{"reaction": "OC([SiH3])Cl + ClCl → OC([SiH3])(Cl)Cl + Cl", "type": "chlorination of a saturated carbon", "delta_h_kj_per_mol": -126}